Calculated dissociation curves (isolated molecules, molecules kept rigid in the shapes that they have in contact, zero with the same shapes far apart, ±0.4 kJ/mol)

**C1=CNCC1 and methanol (CO), N···H**

| distance (Å) | interaction energy (kJ/mol) |
| --- | --- |
| 1.57 | -11 |
| 1.77 | -28 |
| 1.97 | -32 |
| 2.17 | -30 |
| 2.37 | -26 |
| 2.67 | -19 |
| 2.97 | -14 |
| 3.47 | -8 |
| 3.97 | -5 |
| 4.97 | -2 |
| 5.97 | -1 |
| 7.97 | 0 |

**CO[SiH2]CN and benzene (c1ccccc1), Si···C**

| distance (Å) | interaction energy (kJ/mol) |
| --- | --- |
| 3.26 | -8 |
| 3.46 | -15 |
| 3.66 | -17 |
| 3.86 | -16 |
| 4.06 | -14 |
| 4.36 | -11 |
| 4.66 | -8 |
| 5.16 | -5 |
| 5.66 | -3 |
| 6.66 | -1 |
| 7.66 | -1 |
| 9.66 | 0 |

**NNC(=O)O and pyrrole (c1cc[nH]c1), C···N**

| distance (Å) | interaction energy (kJ/mol) |
| --- | --- |
| 2.72 | -25 |
| 2.92 | -46 |
| 3.12 | -51 |
| 3.32 | -48 |
| 3.52 | -43 |
| 3.82 | -34 |
| 4.12 | -26 |
| 4.62 | -17 |
| 5.12 | -11 |
| 6.12 | -6 |
| 7.12 | -3 |
| 9.12 | -1 |

**C=CC(=O)C[SiH3] and acetic acid (CC(=O)O), O···H**

| distance (Å) | interaction energy (kJ/mol) |
| --- | --- |
| 1.44 | -12 |
| 1.64 | -33 |
| 1.84 | -37 |
| 2.04 | -35 |
| 2.24 | -30 |
| 2.54 | -23 |
| 2.84 | -17 |
| 3.34 | -10 |
| 3.84 | -6 |
| 4.84 | -3 |
| 5.84 | -1 |
| 7.84 | -1 |

**acetate (CC(=O)[O-]) and phenol (Oc1ccccc1), O···H**

| distance (Å) | interaction energy (kJ/mol) |
| --- | --- |
| 1.05 | -52 |
| 1.25 | -126 |
| 1.45 | -141 |
| 1.65 | -134 |
| 1.85 | -119 |
| 2.15 | -96 |
| 2.45 | -76 |
| 2.95 | -53 |
| 3.45 | -38 |
| 4.45 | -22 |
| 5.45 | -14 |
| 7.45 | -7 |

**O=C=C/C=C/F and chloroform (ClC(Cl)Cl), C···Cl**

| distance (Å) | interaction energy (kJ/mol) |
| --- | --- |
| 3.07 | -6 |
| 3.27 | -13 |
| 3.47 | -14 |
| 3.67 | -14 |
| 3.87 | -12 |
| 4.17 | -9 |
| 4.47 | -7 |
| 4.97 | -4 |
| 5.47 | -2 |
| 6.47 | -1 |
| 7.47 | 0 |
| 9.47 | 0 |